Interaction energies (calculated, isolated molecules, molecules kept rigid in the shapes that they have in contact, zero with the same shapes far apart, from a machine-learned potential, ±0.4 kJ/mol):

NCCCCCl and CO (methanol), N···H

distance (Å): energy (kJ/mol)
1.55: -17
1.75: -33
1.95: -37
2.15: -35
2.35: -31
2.65: -24
2.95: -18
3.45: -11
3.95: -7
4.95: -3
5.95: -1
7.95: 0

C#CC[C@@H](C)Cl and c1cnc[nH]1, Cl···C

3.36: -11
3.56: -20
3.76: -22
3.96: -21
4.16: -19
4.46: -14
4.76: -11
5.26: -6
5.76: -4
6.76: -1
7.76: -1
9.76: 0

C#CCOC=O and N (ammonia), C···N

2.92: -10
3.12: -19
3.32: -21
3.52: -20
3.72: -17
4.02: -13
4.32: -10
4.82: -6
5.32: -3
6.32: -1
7.32: 0
9.32: 0